**Calculated reaction thermochemistry (isolated molecules, 298.15 K, ±3 kJ/mol)**

reaction: heat of reaction (kJ/mol); ΔG (kJ/mol); log10 K
CC(=O)c1cc(N(C)C)on1 + ClCl (chlorine) = CC(=O)c1noc(N(C)C)c1Cl + Cl (hydrogen chloride): -86.6; -83.5; 14.6
CC(=O)c1cc(N(C)C)on1 + C (methane) = CC (ethane) + CN(C)c1cc(C=O)no1: 44.0; 42.1; -7.4
CC(=O)c1cc(N(C)C)on1 + C#N (hydrogen cyanide) = CN(C)c1cc(C(C)(O)C#N)no1: -35.4; 13.3; -2.3
CC(=O)c1cc(N(C)C)on1 + ClCl (chlorine) = CN(C)c1cc(C(=O)CCl)no1 + Cl (hydrogen chloride): -99.8; -96.5; 16.9
CC(=O)c1cc(N(C)C)on1 + O (water) = CN(C)c1cc(C(C)(O)O)no1: -14.2; 35.9; -6.3
CC(=O)c1cc(N(C)C)on1 + CN (methylamine) = CN=C(C)c1cc(N(C)C)on1 + O (water): -9.0; -3.7; 0.7
CC(=O)c1cc(N(C)C)on1 + NO (hydroxylamine) = CC(=NO)c1cc(N(C)C)on1 + O (water): -41.8; -32.3; 5.7
CC(=O)c1cc(N(C)C)on1 + CO (methanol) = COC(C)(O)c1cc(N(C)C)on1: -34.0; 22.8; -4.0
CC(=O)c1cc(N)on1 + CN (methylamine) = CN=C(C)c1cc(N)on1 + O (water): -9.6; -4.7; 0.8
CC(=O)c1cc(N)on1 + O (water) = CC(O)(O)c1cc(N)on1: -14.1; 35.7; -6.3
CC(=O)c1cc(N)on1 + O[N+](=O)[O-] (nitric acid) = CC(=O)c1noc(N)c1[N+](=O)[O-] + O (water): -106.7; -100.3; 17.6
CC(=O)c1cc(N)on1 + [H][H] (hydrogen) = CC(O)c1cc(N)on1: -56.7; -18.9; 3.3
CC(=O)c1cc(N)on1 + CO (methanol) = COC(C)(O)c1cc(N)on1: -33.8; 22.6; -4.0
CC(=O)c1cc(N)on1 + ClCl (chlorine) = Nc1cc(C(=O)CCl)no1 + Cl (hydrogen chloride): -99.2; -96.2; 16.9
CC(=O)c1cc(N)on1 + C#N (hydrogen cyanide) = CC(O)(C#N)c1cc(N)on1: -34.4; 14.3; -2.5
CC(=O)c1cc(N)on1 + ClCl (chlorine) = CC(=O)c1noc(N)c1Cl + Cl (hydrogen chloride): -98.0; -95.6; 16.7
CC(=O)c1cc(S(C)(=O)=O)on1 + ClCl (chlorine) = CC(=O)c1cc(S(=O)(=O)CCl)on1 + Cl (hydrogen chloride): -92.4; -89.4; 15.7
CC(=O)c1cc(S(C)(=O)=O)on1 + NO (hydroxylamine) = CC(=NO)c1cc(S(C)(=O)=O)on1 + O (water): -55.1; -48.1; 8.4
CC(=O)c1cc(S(C)(=O)=O)on1 + ClCl (chlorine) = CS(=O)(=O)c1cc(C(=O)CCl)no1 + Cl (hydrogen chloride): -95.5; -92.2; 16.2
CC(=O)c1cc(S(C)(=O)=O)on1 + C (methane) = CC=O (acetaldehyde) + Cc1cc(S(C)(=O)=O)on1: 24.9; 15.9; -2.8
CC(=O)c1cc(S(C)(=O)=O)on1 + CO (methanol) = COC(C)(O)c1cc(S(C)(=O)=O)on1: -35.1; 21.4; -3.7
CC(=O)c1cc(S(C)(=O)=O)on1 + C#N (hydrogen cyanide) = CC(O)(C#N)c1cc(S(C)(=O)=O)on1: -30.9; 18.1; -3.2
CC(=O)c1cc(S(C)(=O)=O)on1 + O[N+](=O)[O-] (nitric acid) = CC(=O)c1noc(S(C)(=O)=O)c1[N+](=O)[O-] + O (water): -61.8; -55.1; 9.7
CC(=O)c1cc(S(C)(=O)=O)on1 + [H][H] (hydrogen) = CC(O)c1cc(S(C)(=O)=O)on1: -60.2; -22.2; 3.9